Reaction enthalpies from bond strengths, computed (isolated molecules, 298.15 K, bond dissociation enthalpies in kcal/mol, from a machine-learned potential, ±0.6 kcal/mol)

CC#CCOOC(C)=O + CCl (chloromethane) → CC#CCOOC + CC(=O)Cl (acetyl chloride)
Broken: O-C in CC#CCOOC(C)=O 77.7, C-Cl in CCl (chloromethane) 83.6
Formed: O-C in CC#CCOOC 67.6, C-Cl in CC(=O)Cl (acetyl chloride) 84.2
ΔH = 161.3 - 151.8 = 9.5 kcal/mol

CC(=O)NCNS(=O)(=O)Cc1ccccc1 + N (ammonia) → CC(=O)NCNS(=O)(=O)CN + c1ccccc1 (benzene)
Broken: C-C in CC(=O)NCNS(=O)(=O)Cc1ccccc1 107.3, N-H in N (ammonia) 107.2
Formed: C-N in CC(=O)NCNS(=O)(=O)CN 90.3, C-H in c1ccccc1 (benzene) 112.6
ΔH = 214.5 - 202.9 = 11.6 kcal/mol

COC(=O)c1c[nH]c(C(=O)OC)n1 + C (methane) → COC(=O)c1c[nH]c(C)n1 + COC=O (methyl formate)
Broken: C-C in COC(=O)c1c[nH]c(C(=O)OC)n1 111.9, C-H in C (methane) 104.7
Formed: C-C in COC(=O)c1c[nH]c(C)n1 110.5, C-H in COC=O (methyl formate) 99.4
ΔH = 216.6 - 209.9 = 6.7 kcal/mol

O=CCC=Cc1cccc(S)c1 + OO (hydrogen peroxide) → O=C(O)CC=Cc1cccc(S)c1 + O (water)
Broken: C-H in O=CCC=Cc1cccc(S)c1 89.1, O-O in OO (hydrogen peroxide) 50.1
Formed: C-O in O=C(O)CC=Cc1cccc(S)c1 109.2, H-O in O (water) 118.6
ΔH = 139.2 - 227.8 = -88.6 kcal/mol